Calculated reaction energies (isolated molecules, 298.15 K, machine-learned potential, ±2 kJ/mol)

{"reaction": "CC1CC(N)CO1 + ClCl (chlorine) -> CC1CC(N)C(Cl)O1 + Cl (hydrogen chloride)", "type": "chlorination of a saturated carbon", "reaction_enthalpy_kj_per_mol": -150.0, "gibbs_energy_of_reaction_kj_per_mol": -147.6}
{"reaction": "CC1CC(N)CO1 + ClCl (chlorine) -> CC1(Cl)CC(N)CO1 + Cl (hydrogen chloride)", "type": "chlorination of a saturated carbon", "reaction_enthalpy_kj_per_mol": -150.5, "gibbs_energy_of_reaction_kj_per_mol": -148.5}
{"reaction": "CNC1(S)CC1CO -> C=C1CC1(S)NC + O (water)", "type": "loss of water", "reaction_enthalpy_kj_per_mol": 90.2, "gibbs_energy_of_reaction_kj_per_mol": 39.3}
{"reaction": "CNC1(S)CC1CO + ClCl (chlorine) -> CNC1(S)CC1(Cl)CO + Cl (hydrogen chloride)", "type": "chlorination of a saturated carbon", "reaction_enthalpy_kj_per_mol": -117.7, "gibbs_energy_of_reaction_kj_per_mol": -115.1}